## Geometry and vibrations (computed, gas phase, Å, at the energy minimum)

### COc1nc([Si@](CF)(CS(C)(=O)=O)[C@@H](NCC(F)F)N(C)C)n[nH]1, C11H22F3N5O3SSi

46
COc1nc([Si@](CF)(CS(C)(=O)=O)[C@@H](NCC(F)F)N(C)C)n[nH]1 C11H22F3N5O3SSi
C 5.233 -1.502 -0.402
O 4.276 -2.565 -0.295
C 3.022 -2.184 -0.482
N 2.561 -0.984 -0.745
C 1.202 -1.198 -0.840
Si -0.060 0.148 -1.160
C -1.083 -0.397 -2.644
F -0.217 -0.594 -3.730
C 0.935 1.678 -1.604
S -0.055 3.145 -1.729
C 0.122 3.923 -0.158
O 0.506 4.009 -2.726
O -1.428 2.720 -1.859
C -1.225 0.281 0.325
N -1.681 -1.052 0.735
C -3.061 -1.395 0.471
C -3.553 -2.392 1.492
F -4.797 -2.817 1.144
F -3.658 -1.808 2.713
N -0.689 1.091 1.416
C 0.468 0.479 2.053
C -1.720 1.363 2.412
N 0.839 -2.457 -0.640
N 2.026 -3.081 -0.408
H 5.034 -0.744 0.350
H 5.184 -1.055 -1.391
H 6.197 -1.967 -0.235
H -1.816 0.357 -2.929
H -1.597 -1.342 -2.455
H 1.352 1.532 -2.604
H 1.768 1.860 -0.926
H -0.155 3.202 0.611
H 1.147 4.267 -0.052
H -0.562 4.769 -0.175
H -2.090 0.834 -0.053
H -1.051 -1.790 0.444
H -3.684 -0.505 0.566
H -3.240 -1.825 -0.522
H -2.910 -3.266 1.596
H 0.825 1.139 2.843
H 0.235 -0.496 2.497
H 1.277 0.348 1.334
H -2.094 0.447 2.884
H -2.554 1.879 1.936
H -1.309 2.011 3.184
H 2.081 -4.069 -0.242

Vibrational wavenumbers, cm⁻¹: 15, 20, 27, 36, 41, 47, 51, 56, 73, 83, 89, 96, 107, 110, 120, 144, 159, 166, 177, 198, 214, 238, 247, 254, 256, 271, 279, 290, 300, 330, 338, 348, 366, 411, 439, 450, 464, 479, 498, 508, 513, 527, 571, 635, 667, 684, 708, 724, 738, 747, 755, 762, 801, 821, 830, 881, 906, 987, 990, 998, 1003, 1028, 1042, 1059, 1075, 1084, 1101, 1109, 1110, 1116, 1137, 1157, 1162, 1169, 1181, 1183, 1190, 1195, 1225, 1250, 1256, 1288, 1295, 1309, 1323, 1349, 1351, 1354, 1356, 1396, 1406, 1408, 1436, 1437, 1455, 1459, 1469, 1473, 1474, 1484, 1490, 1493, 1496, 1498, 1502, 1513, 1516, 1529, 1542, 1632, 2983, 2995, 2998, 3032, 3033, 3044, 3056, 3065, 3073, 3079, 3086, 3103, 3110, 3114, 3114, 3124, 3146, 3149, 3166, 3186, 3508, 3677
Zero-point energy: 226.5 kcal/mol
Entropy at 298.15 K (vibrations below 60 cm^-1 counted as 60): 772.1 J/(mol K)
Rotational constants (GHz): 0.193, 0.161, 0.115

### B(Cc1ccccc1)Cc1ccco1, C12H13BO

27
B(Cc1ccccc1)Cc1ccco1 C12H13BO
B -0.608 1.976 -0.488
C -1.400 1.195 0.610
C -0.235 0.574 1.358
C 0.154 -0.744 1.106
C 1.238 -1.301 1.775
C 1.958 -0.546 2.695
C 1.589 0.772 2.941
C 0.505 1.329 2.273
C -0.291 1.393 -1.915
C -0.436 -0.070 -2.116
C -1.496 -0.904 -2.285
C -0.964 -2.233 -2.348
C 0.377 -2.105 -2.215
O 0.718 -0.795 -2.076
H -0.203 3.072 -0.238
H -2.041 0.407 0.220
H -1.968 1.839 1.278
H -0.401 -1.336 0.390
H 1.517 -2.326 1.577
H 2.797 -0.982 3.218
H 2.143 1.365 3.654
H 0.220 2.355 2.467
H 0.687 1.717 -2.271
H -1.015 1.916 -2.557
H -2.528 -0.608 -2.358
H -1.507 -3.152 -2.482
H 1.192 -2.805 -2.213

Vibrational wavenumbers, cm⁻¹: 26, 45, 62, 80, 104, 166, 210, 262, 309, 357, 414, 436, 494, 530, 584, 611, 627, 652, 711, 715, 742, 754, 782, 803, 810, 862, 872, 900, 906, 910, 937, 961, 991, 1004, 1006, 1018, 1029, 1049, 1078, 1099, 1124, 1142, 1172, 1173, 1187, 1199, 1206, 1222, 1259, 1272, 1315, 1331, 1361, 1413, 1436, 1476, 1486, 1526, 1548, 1628, 1633, 1646, 2602, 2987, 3067, 3088, 3128, 3173, 3175, 3186, 3194, 3206, 3253, 3265, 3291
Zero-point energy: 137.6 kcal/mol
Entropy at 298.15 K (vibrations below 60 cm^-1 counted as 60): 464.1 J/(mol K)
Rotational constants (GHz): 1.209, 0.523, 0.421

### CS(=O)(=O)C1=C[C@H]1Cl, C4H5ClO2S

13
CS(=O)(=O)C1=C[C@H]1Cl C4H5ClO2S
C -0.869 -0.903 1.385
S 0.786 -0.710 0.820
O 1.298 -1.978 0.410
O 1.501 0.104 1.751
C 0.536 0.254 -0.615
C 0.679 0.413 -1.898
C -0.029 1.494 -1.177
Cl -1.800 1.642 -1.338
H -0.801 -1.469 2.312
H -1.295 0.080 1.563
H -1.434 -1.452 0.637
H 1.027 0.053 -2.847
H 0.402 2.470 -1.003

Vibrational wavenumbers, cm⁻¹: 37, 76, 131, 194, 220, 320, 351, 357, 452, 475, 557, 585, 699, 780, 796, 924, 978, 981, 1028, 1054, 1178, 1194, 1296, 1357, 1396, 1455, 1458, 1755, 3060, 3167, 3177, 3178, 3300
Zero-point energy: 54.3 kcal/mol
Entropy at 298.15 K (vibrations below 60 cm^-1 counted as 60): 391.2 J/(mol K)
Rotational constants (GHz): 2.887, 0.895, 0.817

### C[S@](=O)C#CCB(O)O, C4H7BO3S

16
C[S@](=O)C#CCB(O)O C4H7BO3S
C 2.051 -2.362 1.153
S 1.851 -1.779 -0.537
O 2.834 -0.696 -0.736
C 0.308 -1.048 -0.284
C -0.730 -0.422 -0.285
C -1.882 0.461 -0.283
B -1.454 1.979 -0.506
O -0.172 2.377 -0.694
O -2.449 2.902 -0.499
H 2.043 -1.501 1.815
H 1.243 -3.052 1.388
H 3.012 -2.868 1.189
H -2.423 0.383 0.662
H -2.587 0.174 -1.065
H 0.467 1.659 -0.683
H -2.112 3.791 -0.635

Vibrational wavenumbers, cm⁻¹: 28, 31, 50, 104, 144, 231, 260, 310, 330, 383, 426, 453, 457, 527, 584, 616, 648, 692, 771, 860, 954, 981, 1030, 1045, 1066, 1123, 1180, 1213, 1332, 1369, 1444, 1453, 1461, 1470, 2235, 3049, 3050, 3092, 3160, 3166, 3818, 3854
Zero-point energy: 72.1 kcal/mol
Entropy at 298.15 K (vibrations below 60 cm^-1 counted as 60): 432.7 J/(mol K)
Rotational constants (GHz): 3.425, 0.559, 0.510

### CCc1nnc(S)c(N)c1S(C)(=O)=O, C7H11N3O2S2

25
CCc1nnc(S)c(N)c1S(C)(=O)=O C7H11N3O2S2
C -2.372 -1.840 -0.800
C -1.982 -0.879 0.322
C -0.487 -0.810 0.488
N -0.016 -1.791 1.251
N 1.296 -1.883 1.491
C 2.129 -1.003 0.986
S 3.835 -1.172 1.395
C 1.738 0.076 0.143
N 2.680 0.940 -0.303
C 0.363 0.152 -0.108
S -0.299 1.460 -1.102
C -0.855 2.629 0.097
O -1.428 0.991 -1.840
O 0.786 2.075 -1.821
H -1.956 -2.827 -0.605
H -3.455 -1.927 -0.861
H -2.004 -1.481 -1.759
H -2.414 0.099 0.130
H -2.371 -1.249 1.269
H 3.645 -2.355 1.988
H 3.640 0.645 -0.259
H 2.417 1.569 -1.046
H -1.269 3.463 -0.466
H -0.003 2.950 0.690
H -1.618 2.169 0.719

Vibrational wavenumbers, cm⁻¹: 40, 63, 79, 114, 149, 185, 211, 218, 224, 234, 259, 297, 315, 332, 352, 374, 385, 421, 448, 477, 541, 545, 556, 603, 630, 664, 701, 770, 794, 800, 830, 900, 966, 977, 978, 1046, 1086, 1096, 1108, 1142, 1165, 1222, 1268, 1326, 1349, 1354, 1362, 1404, 1417, 1438, 1458, 1461, 1493, 1506, 1517, 1560, 1570, 1661, 2715, 3049, 3057, 3079, 3125, 3135, 3148, 3164, 3173, 3536, 3674
Zero-point energy: 117.6 kcal/mol
Entropy at 298.15 K (vibrations below 60 cm^-1 counted as 60): 500.6 J/(mol K)
Rotational constants (GHz): 0.829, 0.449, 0.322

### C=C[C@H](S)C[C@@H](C=C)C(=O)O, C8H12O2S

23
C=C[C@H](S)C[C@@H](C=C)C(=O)O C8H12O2S
C 0.141 0.815 -3.571
C -0.475 0.725 -2.395
C 0.160 0.693 -1.033
S 1.970 0.821 -1.034
C -0.340 -0.527 -0.256
C 0.048 -0.520 1.235
C -0.577 0.629 1.962
C 0.112 1.679 2.404
C -0.407 -1.835 1.817
O -1.469 -2.043 2.342
O 0.517 -2.803 1.639
H 1.216 0.896 -3.641
H -0.429 0.826 -4.488
H -1.559 0.659 -2.373
H -0.147 1.590 -0.488
H 2.200 -0.347 -1.647
H -1.430 -0.562 -0.332
H 0.048 -1.432 -0.730
H 1.134 -0.468 1.305
H -1.650 0.574 2.107
H -0.379 2.499 2.909
H 1.184 1.743 2.272
H 0.131 -3.613 1.997

Vibrational wavenumbers, cm⁻¹: 25, 35, 66, 82, 98, 140, 190, 226, 243, 262, 299, 338, 377, 427, 481, 528, 597, 614, 655, 686, 701, 781, 842, 895, 949, 950, 954, 968, 995, 1018, 1025, 1051, 1098, 1113, 1135, 1173, 1235, 1256, 1293, 1310, 1319, 1328, 1354, 1372, 1405, 1446, 1470, 1488, 1692, 1694, 1814, 2689, 3026, 3042, 3079, 3097, 3135, 3143, 3158, 3169, 3238, 3248, 3764
Zero-point energy: 116.2 kcal/mol
Entropy at 298.15 K (vibrations below 60 cm^-1 counted as 60): 472.8 J/(mol K)
Rotational constants (GHz): 1.363, 0.539, 0.494